Geometry, computed (isolated molecules, Å, at the energy minimum):

23
C10H11NO
H -2.009 -0.334 2.481
H 3.325 0.346 -2.354
C -0.797 0.746 0.444
H -2.794 -2.696 2.265
H -0.797 3.096 -1.195
C 1.547 -0.622 -0.360
C 0.036 1.266 -0.549
C 1.802 1.415 -1.973
O 2.952 1.172 -2.667
C 1.208 0.597 -0.962
H -0.728 -1.456 2.895
C -2.162 -2.247 1.499
H 1.131 3.348 -2.810
H -1.691 1.272 0.755
C 1.013 2.513 -2.145
C -0.454 -0.461 1.029
C 0.719 -1.133 0.620
H -2.800 -1.899 0.687
H 0.972 -2.072 1.094
N -0.064 2.421 -1.274
H -1.510 -3.021 1.098
H 2.442 -1.160 -0.646
C -1.341 -1.091 2.068
SMILES: CCc1ccc2c(O)c[nH]c2c1

21
C8H10ClNS
H -2.138 0.173 2.583
C 0.377 0.525 -1.895
H -0.274 1.598 1.691
C -1.409 -1.786 -0.855
C -0.307 -0.165 0.491
H 1.522 1.238 -3.648
H 3.623 1.362 -2.075
C 2.625 1.064 -1.801
C -1.106 0.005 2.868
H -0.964 -1.053 3.058
Cl -0.836 0.863 4.416
H -1.751 -2.785 -0.597
H -0.508 -1.857 -1.466
C 1.519 0.983 -2.600
H -2.197 -1.318 -1.448
N -1.226 -1.043 0.377
C -0.143 0.522 1.825
H 0.884 0.389 2.178
H -0.598 0.409 -2.340
C 0.629 0.270 -0.569
S 2.279 0.607 -0.194
SMILES: C/N=C(/CCCl)c1cccs1